## Conformers (computed, isolated molecules, atoms numbered as in the SMILES, hydrogens last, ±0.4 kJ/mol)

### CC/N=C/B(O)O

conformer: shape | relative energy (kJ/mol)
- 1: C1-C2-N3-C4 120°; N3-C4-B5-O6 0°; C4-B5-O6-H14 0°; C4-B5-O7-H15 -180°; hydrogen bond O6-H···N3 2.28 Å | 0.0
- 2: C1-C2-N3-C4 -120°; N3-C4-B5-O6 0°; C4-B5-O6-H14 0°; C4-B5-O7-H15 1°; hydrogen bond O6-H···N3 2.27 Å | 11.2
- 3: C1-C2-N3-C4 120°; N3-C4-B5-O6 179°; C4-B5-O6-H14 180°; C4-B5-O7-H15 180° | 34.2

### CC/N=C/C(N)=O

- 1: C1-C2-N3-C4 120°; N3-C4-C5-N6 0°; C4-C5-N6-H14 180° | 0.0
- 2: C1-C2-N3-C4 -179°; N3-C4-C5-N6 -1°; C4-C5-N6-H14 180° | 7.5